Computed geometry and vibrations of CN(C)[C@]1(F)NCC[C@H]([N+](=O)[O-])[C@H]1F, C7H13F2N3O2 (gas phase, Å, at the energy minimum)

27
CN(C)[C@]1(F)NCC[C@H]([N+](=O)[O-])[C@H]1F
C 2.1059 0.8522 1.2749
N 0.9294 0.1392 1.7554
C 0.2642 0.9031 2.8075
C 0.0831 -0.3576 0.7067
F -1.0383 -0.9207 1.3319
N 0.7988 -1.3352 -0.0306
C 0.0088 -2.0545 -1.0255
C -0.5145 -1.0692 -2.0551
C -1.3096 0.0145 -1.3428
N -1.7468 1.0358 -2.3559
O -0.8996 1.8070 -2.7781
O -2.9103 0.9934 -2.7178
C -0.4721 0.6808 -0.2787
F -1.2571 1.5916 0.3994
H 1.8684 1.8638 0.9198
H 2.5820 0.2959 0.4739
H 2.8076 0.9471 2.1011
H -0.6333 0.3911 3.1325
H 0.0038 1.9179 2.4936
H 0.9522 0.9665 3.6489
H 1.2492 -1.9552 0.6297
H 0.6595 -2.7793 -1.5095
H -0.8261 -2.5982 -0.5723
H -1.1510 -1.5739 -2.7807
H 0.3200 -0.6064 -2.5820
H -2.2287 -0.3711 -0.9105
H 0.3547 1.2215 -0.7357

Frequencies (harmonic, cm-1): 38, 68, 71, 126, 137, 198, 224, 237, 243, 251, 286, 303, 317, 372, 384, 420, 439, 507, 529, 566, 577, 642, 707, 756, 778, 838, 885, 916, 948, 968, 1006, 1062, 1079, 1108, 1121, 1132, 1139, 1153, 1159, 1194, 1228, 1254, 1266, 1292, 1296, 1333, 1349, 1372, 1380, 1405, 1416, 1420, 1445, 1471, 1492, 1498, 1501, 1513, 1516, 1522, 1534, 1619, 2975, 3016, 3018, 3064, 3094, 3097, 3110, 3115, 3120, 3141, 3156, 3177, 3546
Zero-point energy: 578.0 kJ/mol
Entropy at 298.15 K (vibrations below 60 cm^-1 counted as 60): 479.3 J/(mol K)
Rotational constants (GHz): 1.139, 0.524, 0.457